# Snake of single atoms of Be and O, Be6O6, calculated

Start (Å):
O (-0.08, -0.03, 0.12); Be (0.87, 1.19, 0.03); O (1.93, 1.98, -0.01); Be (3.02, 1.07, 0.05); O (3.74, -0.17, 0.05); Be (4.51, -1.43, 0.06); O (5.85, -1.87, 0.07); Be (6.90, -0.85, 0.00); O (7.54, 0.45, -0.05); Be (8.34, 1.53, 0.04); O (9.76, 1.75, 0.11); Be (10.58, 0.81, 0.07)

Relaxed: Be6O6
Energy released: 3.0 eV, ±2%

---

# Star of single atoms of Mg and O, Mg10O11

Start (Å):
O (-0.01, 7.43, -0.02); Mg (-0.67, 5.45, -0.08); O (-1.33, 3.32, -0.03); Mg (-2.05, 1.31, -0.10); O (-2.68, -0.69, -0.03); Mg (-3.33, -2.73, 0.03); O (-4.04, -4.80, 0.09); Mg (-2.03, -4.16, -0.02); O (-0.20, -3.04, 0.09); Mg (1.56, -1.75, 0.02); O (3.28, -0.54, -0.04); Mg (4.92, 0.79, 0.02); O (6.70, 2.05, 0.14); Mg (3.24, 2.40, 0.01); O (1.09, 2.40, 0.03); Mg (-3.18, 2.25, 0.08); O (-5.44, 2.31, -0.04); Mg (-5.03, 0.81, -0.04); O (1.90, -4.16, -0.02); Mg (3.80, -5.61, 0.06); O (3.35, -2.72, -0.01)

Relaxed: Mg10O11
Energy released: 1000 kcal/mol, ±2%

---

# Tree of single atoms of Be and O, Be6O6

Start (Å):
Be -0.13 0.00 0.08
O 0.01 1.30 0.05
Be -0.04 2.70 -0.11
Be 0.06 4.13 0.04
O 0.04 5.56 -0.07
O 0.15 6.87 0.05
O -2.95 3.10 -0.03
Be -1.49 2.39 0.08
O 1.58 2.37 0.07
O 2.91 2.93 -0.06
Be -1.94 5.37 -0.00
Be 1.97 5.38 0.04

Relaxed: Be6O6
Energy released: 518 kcal/mol, ±2%

Relaxed positions (Å):
Be -1.79 1.59 0.31
O -0.40 2.12 0.20
Be 1.02 2.44 0.12
Be -0.04 5.31 -0.22
O 1.27 5.60 -1.08
O 1.30 5.79 0.48
O -2.64 2.95 0.15
Be -1.24 3.59 0.03
O 2.17 3.00 -0.78
O 2.22 3.20 0.79
Be -3.72 2.02 0.30
Be 2.01 4.50 -0.17